## Conformers, computed (isolated molecules, atoms numbered as in the SMILES, hydrogens last, from a machine-learned potential, ±0.004 eV)

### CCCC(=O)/N=C\CC(=O)O

conformer,shape,ΔE (eV)
1,C1-C2-C3-C4 -69°; C2-C3-C4-O5 -20°; C3-C4-N6-C7 -127°; N6-C7-C8-C9 -101°; C7-C8-C9-O10 -112°; hydrogen bond O11-H···O5 1.76 Å,0.000
2,C1-C2-C3-C4 179°; C2-C3-C4-O5 -8°; C3-C4-N6-C7 -127°; N6-C7-C8-C9 -101°; C7-C8-C9-O10 -112°; hydrogen bond O11-H···O5 1.76 Å,0.007
3,C1-C2-C3-C4 71°; C2-C3-C4-O5 10°; C3-C4-N6-C7 -123°; N6-C7-C8-C9 -101°; C7-C8-C9-O10 -113°; hydrogen bond O11-H···O5 1.77 Å,0.011
4,C1-C2-C3-C4 64°; C2-C3-C4-O5 -138°; C3-C4-N6-C7 -133°; N6-C7-C8-C9 -101°; C7-C8-C9-O10 -110°; hydrogen bond O11-H···O5 1.76 Å,0.018
5,C1-C2-C3-C4 -179°; C2-C3-C4-O5 -110°; C3-C4-N6-C7 -124°; N6-C7-C8-C9 -101°; C7-C8-C9-O10 -112°; hydrogen bond O11-H···O5 1.77 Å,0.023

### CP(C)c1noc2c1[C@H](C(=O)Nc1ccnc3c1CCCC3)CC2

conformer,shape,ΔE (eV)
1,C1-P2-C4-N5 -80°; C8-C9-C10-O11 -96°; C9-C10-N12-C13 -171°; C10-N12-C13-C14 7°,0.000
2,C1-P2-C4-N5 -125°; C8-C9-C10-O11 157°; C9-C10-N12-C13 177°; C10-N12-C13-C14 10°,0.013
3,C1-P2-C4-N5 -25°; C8-C9-C10-O11 155°; C9-C10-N12-C13 173°; C10-N12-C13-C14 14°,0.013
4,C1-P2-C4-N5 -21°; C8-C9-C10-O11 147°; C9-C10-N12-C13 178°; C10-N12-C13-C14 -123°,0.145
5,C1-P2-C4-N5 -78°; C8-C9-C10-O11 -102°; C9-C10-N12-C13 -175°; C10-N12-C13-C14 4°,0.161

### O=C(O)CCc1cccc(C(F)(F)F)c1

conformer,shape,ΔE (eV)
1,O1-C2-O3-H16 -1°; O1-C2-C4-C5 -20°; C2-C4-C5-C6 -71°; C4-C5-C6-C7 96°; C9-C10-C11-F12 133°,0.000
2,O1-C2-O3-H16 -1°; O1-C2-C4-C5 -24°; C2-C4-C5-C6 -70°; C4-C5-C6-C7 98°; C9-C10-C11-F12 10°,0.001
3,O1-C2-O3-H16 -1°; O1-C2-C4-C5 -23°; C2-C4-C5-C6 -71°; C4-C5-C6-C7 -82°; C9-C10-C11-F12 -147°,0.009
4,O1-C2-O3-H16 0°; O1-C2-C4-C5 -1°; C2-C4-C5-C6 179°; C4-C5-C6-C7 -90°; C9-C10-C11-F12 149°,0.027
5,O1-C2-O3-H16 0°; O1-C2-C4-C5 -131°; C2-C4-C5-C6 59°; C4-C5-C6-C7 77°; C9-C10-C11-F12 -25°,0.048

### CC(=O)O[C@H](CC(C)(C)C)C(C)=O

conformer,shape,ΔE (eV)
1,C1-C2-O4-C5 -176°; C2-O4-C5-C6 -176°; O4-C5-C6-C7 81°; C5-C6-C7-C8 -57°; O4-C5-C11-C12 -152°,0.000
2,C1-C2-O4-C5 -178°; C2-O4-C5-C6 -177°; O4-C5-C6-C7 172°; C5-C6-C7-C8 -171°; O4-C5-C11-C12 -129°,0.077
3,C1-C2-O4-C5 -174°; C2-O4-C5-C6 68°; O4-C5-C6-C7 62°; C5-C6-C7-C8 53°; O4-C5-C11-C12 -28°,0.089
4,C1-C2-O4-C5 178°; C2-O4-C5-C6 -85°; O4-C5-C6-C7 152°; C5-C6-C7-C8 172°; O4-C5-C11-C12 -65°,0.092
5,C1-C2-O4-C5 174°; C2-O4-C5-C6 70°; O4-C5-C6-C7 55°; C5-C6-C7-C8 166°; O4-C5-C11-C12 167°,0.133

### C[C@H](Br)CCOc1ccccc1

conformer,shape,ΔE (eV)
1,C1-C2-C4-C5 -173°; C2-C4-C5-O6 61°; C4-C5-O6-C7 180°; C5-O6-C7-C8 2°,0.000
2,C1-C2-C4-C5 -59°; C2-C4-C5-O6 -56°; C4-C5-O6-C7 179°; C5-O6-C7-C8 -178°,0.041
3,C1-C2-C4-C5 -176°; C2-C4-C5-O6 173°; C4-C5-O6-C7 179°; C5-O6-C7-C8 1°,0.047
4,C1-C2-C4-C5 56°; C2-C4-C5-O6 -78°; C4-C5-O6-C7 178°; C5-O6-C7-C8 2°,0.066
5,C1-C2-C4-C5 -67°; C2-C4-C5-O6 75°; C4-C5-O6-C7 -178°; C5-O6-C7-C8 -3°,0.086

### CC(=O)Oc1nc(F)cs1

conformer,shape,ΔE (eV)
1,C1-C2-O4-C5 -176°; C2-O4-C5-N6 87°,0.000
2,C1-C2-O4-C5 -14°; C2-O4-C5-N6 -51°,0.110